Vibrations of C[S@@](=O)[C@H]1C[N@]1F, C3H6FNOS (calculated, gas phase, harmonic)

Vibrational wavenumbers, cm⁻¹: 76, 149, 196, 221, 303, 318, 387, 466, 481, 666, 700, 800, 840, 935, 946, 968, 989, 1074, 1123, 1135, 1144, 1224, 1311, 1333, 1454, 1460, 1470, 3048, 3144, 3153, 3172, 3195, 3260
Zero-point energy: 246 kJ/mol
Entropy at 298.15 K (vibrations below 60 cm^-1 counted as 60): 360.8 J/(mol K)
Rotational constants (GHz): 4.203, 1.561, 1.303